Computed forces (±0.009 eV/Å), one bond to hydrogen stretched or pressed. Atoms in the order of the SMILES, hydrogens last

molecule                                    bond    relaxed length (Å)  length (Å)  force on H, away from its neighbour (eV/Å)  energy above the relaxed shape (eV)
CC(=O)/C=C/C=C/C=C/CF                       C8–H19  1.083               1.191       -2.771                                      0.165
O=[N+]([O-])c1ccc(/C=C/[C@H]2C[C@@H]2S)cc1  C6–H17  1.080               1.188       -2.806                                      0.168
C=CO[C@H](/C=C/C(F)(F)F)CCl                 C5–H17  1.083               0.995       3.941                                       0.158
N#CC[C@H]1C[C@H]1/C=C\[N+](=O)[O-]          C4–H14  1.080               1.188       -2.748                                      0.164
Br/C(=C\[C@H]1CO1)C1CC1                     C5–H13  1.082               1.299       -4.041                                      0.537
CC#C[C@H]1CC[C@H](C#N)C1                    C1–H11  1.089               0.959       6.401                                       0.367
CNC(=O)[C@H](N)CCO                          C1–H11  1.090               1.307       -3.871                                      0.520